# Geometry, calculated (gas phase, Å, at the energy minimum)

28
C8H15F3N2
F -1.999 0.997 3.606
H -0.033 1.663 0.021
H -2.096 1.307 1.258
H -0.715 -1.147 -2.967
F -0.472 -0.374 4.279
H 1.713 0.100 0.789
C 1.033 -0.718 0.507
H 1.534 -1.099 -1.927
C -1.509 0.441 0.962
H 2.377 0.987 -2.872
F -2.225 -1.115 3.282
H -0.699 0.617 -3.094
C -0.646 0.787 -0.235
N -0.638 0.060 2.077
H -0.417 -1.961 1.480
H 0.849 -1.324 2.556
C 0.892 -0.216 -1.871
H -2.186 -0.379 0.698
H 0.484 -0.328 -3.982
H 1.185 1.935 -1.993
H -1.295 1.054 -1.067
C 1.782 1.024 -1.960
H 2.468 1.095 -1.117
H 1.637 -1.578 0.215
C 0.200 -1.087 1.717
C -1.320 -0.106 3.286
N 0.166 -0.362 -0.603
C -0.071 -0.273 -3.046

Structure: CC(C)N1CCN(C(F)(F)F)CC1

31
C8H18N2O2S
C 0.590 -0.492 -1.285
H 2.329 0.232 3.751
C 2.118 0.212 2.682
C 0.751 -0.886 0.171
H 2.692 -0.610 2.254
C -0.557 1.254 -3.830
H -0.880 1.277 -4.867
H -0.795 1.823 -0.817
H 0.112 0.858 2.950
H 1.229 0.375 -1.490
O -2.729 0.087 -3.064
H 0.293 -1.263 4.141
H 1.804 -1.091 0.362
H -0.887 2.153 -3.315
N -0.817 -0.170 -1.529
S -1.323 -0.155 -3.084
H -2.385 1.014 -0.853
H 0.523 1.143 -3.777
O -0.778 -1.315 -3.712
C 0.132 -1.276 3.064
C 0.625 0.033 2.449
H -1.729 -0.439 0.987
H -1.440 1.250 1.455
H 0.674 -2.131 2.659
H 2.463 1.144 2.238
H 0.869 -1.314 -1.939
N 0.304 0.203 1.025
C -1.327 0.879 -0.647
C -1.110 0.449 0.792
H 0.182 -1.811 0.345
H -0.932 -1.432 2.888

Structure: CC(C)N1CCN(S(C)(=O)=O)CC1

26
C7H16N2S
H -2.078 1.799 -0.004
H -1.596 -1.243 -2.172
C 1.421 0.225 1.763
H 1.589 -0.839 1.987
H 0.348 -0.393 -1.847
N -0.305 -0.319 0.135
H -1.917 1.240 -1.672
C 2.010 -0.049 -0.554
C -2.027 -1.459 -1.195
H -1.622 -2.405 -0.840
H -0.206 1.506 1.231
H -0.677 0.059 2.145
H 2.666 0.336 -1.332
C -2.307 0.982 -0.687
C -0.026 0.426 1.351
H -2.234 -0.607 0.740
H 2.200 -1.125 -0.433
S 3.941 0.662 1.103
H 4.140 -0.662 1.311
C 0.556 0.162 -0.933
N 2.303 0.666 0.686
H 0.403 1.233 -1.138
C -1.735 -0.349 -0.197
H 1.648 0.809 2.652
H -3.392 0.911 -0.770
H -3.103 -1.566 -1.331

Structure: CC(C)N1CCN(S)CC1

24
C7H14N2O
H 0.727 -0.778 -1.555
H 2.120 1.040 2.466
C 0.582 -1.124 -0.518
C -1.682 0.402 0.275
H -0.161 1.398 -0.877
C -0.289 0.992 0.141
N 0.715 -0.023 0.428
C -0.786 -1.770 -0.398
C -2.770 -0.882 -1.517
H -2.436 1.134 -0.017
H 2.753 -0.319 0.448
H 1.793 2.421 1.414
H -0.887 -2.225 0.590
C 2.066 0.525 0.377
H 3.415 1.761 1.501
H -3.443 -0.012 -1.536
C 2.359 1.497 1.507
H -0.183 1.812 0.849
N -1.812 -0.764 -0.569
H -1.852 0.123 1.318
H 1.353 -1.863 -0.298
H 2.254 1.009 -0.595
O -2.899 -1.825 -2.274
H -0.936 -2.530 -1.161

Structure: CCN1CCN(C=O)CC1

35
C13H20N2
C -1.710 -0.770 0.846
H 2.877 2.809 0.177
H 4.417 0.957 -0.503
H 1.324 1.272 -0.884
H 2.505 -0.029 -0.631
H 0.164 -0.059 2.624
H 4.731 0.592 1.195
H -3.372 -3.986 -2.103
H 0.553 2.550 1.090
H 0.218 -0.906 -0.929
H -2.412 0.784 -1.242
C -2.587 -2.547 -0.716
C -2.636 -0.257 -1.435
C 0.932 1.721 1.711
C -3.215 -0.645 -2.636
H 0.897 -1.333 0.654
H 3.298 2.538 1.866
C -3.171 -2.940 -1.918
C 4.468 1.384 0.496
C -0.186 0.725 1.932
H -3.933 -2.293 -3.817
N -0.605 0.156 0.661
N 2.076 1.076 1.085
H 1.249 2.134 2.670
C -3.485 -1.990 -2.881
C 1.660 0.490 -0.182
H 5.265 2.126 0.495
C -2.318 -1.205 -0.462
C 3.159 2.033 0.909
H -1.398 -1.661 1.417
C 0.533 -0.499 0.031
H -2.336 -3.290 0.030
H -2.468 -0.257 1.444
H -3.454 0.098 -3.384
H -1.041 1.225 2.389

Structure: CCN1CCN(Cc2ccccc2)CC1

31
C9H19N3
H -0.319 1.949 0.364
H -0.533 -0.295 3.746
H -1.478 2.812 -3.523
H 0.739 1.924 -4.362
H -0.324 -2.959 1.207
N -0.052 0.662 -1.300
C 0.457 -0.742 3.580
H 1.860 1.067 -0.481
N 0.480 -0.447 1.251
H -1.798 1.373 -0.434
C -1.172 1.825 -3.213
C -0.007 1.704 -2.281
H 0.744 -1.768 -0.394
H 0.209 0.235 -3.901
C 1.217 -0.897 0.084
H -0.100 -3.271 2.927
H 0.480 2.631 -1.975
H 1.809 -0.097 -1.821
H -1.431 -0.887 0.412
C -0.796 1.082 -0.120
H 0.634 -1.469 4.372
N 0.571 -1.413 2.300
C -0.875 -0.059 0.875
H -1.966 1.107 -3.080
C -0.379 -2.512 2.197
C 0.149 1.296 -3.712
H -1.413 0.267 1.765
H -1.417 -2.213 2.394
H 1.209 0.040 3.636
H 2.216 -1.180 0.411
C 1.289 0.235 -0.922

Structure: CN(C)N1CCN(C2CC2)CC1